# Computed enthalpies of isomers (gas phase, 298.15 K, ±0.2 kcal/mol)

## C16H22F2N4O2

| isomer | relative enthalpy (kcal/mol) |
| --- | --- |
| OC[C@@H]1N[C@@H]2C[C@@H](F)CC[C@@]2(F)[C@H]1[C@@H](C/C=N\O)c1ccncn1 | 0.0 |
| OC[C@@H]1N[C@H]2C[C@@H](F)CC[C@@]2(F)[C@H]1[C@@H](C/C=N\O)c1ccncn1 | 0.6 |
| OC[C@@H]1N[C@@H]2C[C@@H](F)CC[C@@]2(F)[C@H]1[C@H](C/C=N/O)c1ccncn1 | 1.5 |
| OC[C@@H]1N[C@@H]2C[C@H](F)CC[C@]2(F)[C@@H]1[C@H](C/C=N\O)c1ccncn1 | 6.6 |

## C7H10N2O

| isomer | relative enthalpy (kcal/mol) |
| --- | --- |
| N#C[C@@H]1CO[C@@H]2CNC[C@H]12 | 0.0 |
| N#C[C@@H]1CO[C@H]2CNC[C@@H]12 | 0.1 |
| N#C[C@@H]1CO[C@@H]2CNC[C@@H]12 | 15.9 |
| N#C[C@@H]1CO[C@H]2CNC[C@H]12 | 16.1 |

## C9H10OS

| isomer | relative enthalpy (kcal/mol) |
| --- | --- |
| C[S@@](=O)/C=C/c1ccccc1 | 0.0 |
| C[S@@](=O)/C=C\c1ccccc1 | 4.3 |